**Conformers (computed, gas phase, atoms numbered as in the SMILES, hydrogens last, machine-learned potential, ±0.004 eV)**

**C=CCCC(=O)/C=C\[S@](C)=O**

conformer	shape	energy above the lowest (eV)
1	C1-C2-C3-C4 -120°; C2-C3-C4-C5 -178°; C3-C4-C5-O6 -1°; C4-C5-C7-C8 -164°; C7-C8-S9-C10 -89°	0.000
2	C1-C2-C3-C4 -1°; C2-C3-C4-C5 -179°; C3-C4-C5-O6 -1°; C4-C5-C7-C8 -163°; C7-C8-S9-C10 -89°	0.006
3	C1-C2-C3-C4 -112°; C2-C3-C4-C5 73°; C3-C4-C5-O6 19°; C4-C5-C7-C8 -166°; C7-C8-S9-C10 -87°	0.012
4	C1-C2-C3-C4 -116°; C2-C3-C4-C5 57°; C3-C4-C5-O6 -115°; C4-C5-C7-C8 -154°; C7-C8-S9-C10 -94°	0.017

**OCc1ccc2c(-c3ccccc3)c[nH]c2c1**

conformer	shape	energy above the lowest (eV)
1	H18-O1-C2-C3 49°; O1-C2-C3-C4 -108°; C6-C7-C8-C9 -38°	0.000
2	H18-O1-C2-C3 48°; O1-C2-C3-C4 -99°; C6-C7-C8-C9 -39°	0.003
3	H18-O1-C2-C3 179°; O1-C2-C3-C4 179°; C6-C7-C8-C9 -144°	0.023
4	H18-O1-C2-C3 172°; O1-C2-C3-C4 -56°; C6-C7-C8-C9 -39°	0.056

**C[Si](C)(C)[C@H]1CCC=C1c1cccs1**

conformer	shape	energy above the lowest (eV)
1	C1-Si2-C5-C6 -171°; C8-C9-C10-C11 -159°	0.000
2	C1-Si2-C5-C6 53°; C8-C9-C10-C11 56°	0.107

**CC#C/C=C(/O)CB(O)O**

conformer	shape	energy above the lowest (eV)
1	C4-C5-O6-H15 1°; C4-C5-C7-B8 -78°; C5-C7-B8-O9 55°; C7-B8-O9-H18 0°; C7-B8-O10-H19 -178°	0.000
2	C4-C5-O6-H15 -2°; C4-C5-C7-B8 81°; C5-C7-B8-O9 -61°; C7-B8-O9-H18 1°; C7-B8-O10-H19 -3°	0.094
3	C4-C5-O6-H15 -1°; C4-C5-C7-B8 -118°; C5-C7-B8-O9 149°; C7-B8-O9-H18 -3°; C7-B8-O10-H19 1°	0.101
4	C4-C5-O6-H15 -176°; C4-C5-C7-B8 -80°; C5-C7-B8-O9 -127°; C7-B8-O9-H18 1°; C7-B8-O10-H19 0°	0.176